Vibrations (computed, isolated molecules, harmonic)

**C#Cc1ccc(O)c2c(/C(=C/[C@H]3CC[C@H](Cl)S3)CCN)cncc12, C19H19ClN2OS**

Vibrational wavenumbers, cm⁻¹: 20, 32, 34, 43, 57, 78, 85, 115, 120, 152, 162, 173, 202, 205, 236, 244, 270, 280, 299, 324, 346, 358, 401, 407, 416, 426, 446, 474, 476, 482, 503, 524, 548, 590, 593, 606, 628, 653, 658, 664, 683, 694, 730, 738, 788, 793, 800, 812, 841, 860, 888, 892, 895, 918, 927, 936, 961, 962, 970, 1008, 1020, 1028, 1065, 1075, 1099, 1102, 1135, 1149, 1150, 1162, 1185, 1198, 1216, 1236, 1239, 1261, 1275, 1280, 1295, 1303, 1308, 1322, 1332, 1346, 1358, 1379, 1383, 1396, 1418, 1425, 1433, 1472, 1484, 1487, 1497, 1498, 1523, 1526, 1611, 1619, 1650, 1656, 1696, 2158, 3016, 3044, 3048, 3059, 3070, 3081, 3097, 3099, 3112, 3128, 3148, 3164, 3177, 3196, 3210, 3277, 3462, 3490, 3576
Zero-point energy: 899 kJ/mol
Entropy at 298.15 K (vibrations below 60 cm^-1 counted as 60): 648.9 J/(mol K)
Rotational constants (GHz): 0.424, 0.103, 0.098

**C#Cc1ccc(O)c2c(/C(=C\[C@H]3CC[C@H](Cl)S3)CCN)cncc12, C19H19ClN2OS**

Vibrational wavenumbers, cm⁻¹: 21, 34, 46, 53, 55, 84, 87, 117, 127, 143, 162, 178, 184, 211, 236, 251, 281, 296, 312, 323, 344, 364, 396, 418, 419, 427, 448, 475, 485, 493, 531, 551, 558, 571, 605, 617, 620, 647, 656, 665, 671, 700, 727, 736, 752, 798, 809, 819, 858, 862, 865, 886, 904, 915, 921, 924, 963, 964, 974, 996, 1002, 1027, 1058, 1080, 1092, 1106, 1109, 1149, 1153, 1164, 1179, 1189, 1195, 1227, 1236, 1254, 1264, 1281, 1287, 1291, 1310, 1316, 1325, 1340, 1367, 1373, 1382, 1401, 1416, 1423, 1430, 1466, 1478, 1481, 1482, 1494, 1523, 1526, 1612, 1619, 1647, 1655, 1704, 2159, 3023, 3033, 3048, 3061, 3072, 3088, 3108, 3113, 3119, 3134, 3138, 3165, 3176, 3197, 3211, 3249, 3461, 3493, 3579
Zero-point energy: 899 kJ/mol
Entropy at 298.15 K (vibrations below 60 cm^-1 counted as 60): 645.9 J/(mol K)
Rotational constants (GHz): 0.273, 0.150, 0.123